Isomers (calculated, gas phase, 298.15 K, ±0.2 kcal/mol):

**C19H32O3S2**

| isomer | ΔH relative to the lowest isomer listed (kcal/mol) |
| --- | --- |
| OC[C@]12CCCC[C@H]1CCCC[C@H]2OC[C@@H]1O[C@H]2CCS[C@H]2CS1 | 2.8 |
| OC[C@]12CCCC[C@H]1CCCC[C@H]2OC[C@@H]1O[C@@H]2CCS[C@H]2CS1 | 1.3 |
| OC[C@]12CCCC[C@H]1CCCC[C@H]2OC[C@H]1O[C@H]2CCS[C@H]2CS1 | 0.6 |
| OC[C@]12CCCC[C@@H]1CCCC[C@H]2OC[C@H]1O[C@H]2CCS[C@H]2CS1 | 0.0 |

**C8H12O3**

| isomer | ΔH relative to the lowest isomer listed (kcal/mol) |
| --- | --- |
| COC/C=C\C(=O)C[C@H]1CO1 | 1.0 |
| COC/C=C/C(=O)C[C@H]1CO1 | 0.0 |

**C7H10F2O3**

| isomer | ΔH relative to the lowest isomer listed (kcal/mol) |
| --- | --- |
| COC[C@H](O)/C=C\C(=O)C(F)F | 1.3 |
| COC[C@H](O)/C=C/C(=O)C(F)F | 0.0 |